**Computed vibrations (isolated molecules, harmonic)**

CS(=O)(=O)[C@H]1CO[C@]2(C(F)(F)F)CCCC[C@H]2C1, C11H17F3O3S:

Vibrational wavenumbers, cm⁻¹: 39, 42, 44, 122, 128, 178, 186, 197, 222, 236, 259, 271, 290, 305, 318, 336, 371, 374, 418, 427, 443, 463, 496, 499, 526, 552, 564, 573, 608, 631, 730, 751, 812, 858, 869, 882, 898, 916, 941, 955, 968, 972, 982, 1030, 1054, 1091, 1113, 1131, 1133, 1140, 1150, 1159, 1172, 1181, 1205, 1212, 1230, 1242, 1253, 1280, 1300, 1314, 1327, 1346, 1355, 1362, 1368, 1373, 1377, 1384, 1397, 1406, 1415, 1424, 1460, 1465, 1494, 1502, 1502, 1510, 1518, 1526, 2993, 3024, 3042, 3048, 3055, 3062, 3065, 3070, 3072, 3083, 3098, 3106, 3119, 3122, 3146, 3168, 3183
Zero-point energy: 178.7 kcal/mol
Entropy at 298.15 K (vibrations below 60 cm^-1 counted as 60): 534.8 J/(mol K)
Rotational constants (GHz): 0.736, 0.258, 0.234

CS(=O)(=O)[C@H]1CO[C@]2(C(F)(F)F)CCCC[C@@H]2C1, C11H17F3O3S:

Vibrational wavenumbers, cm⁻¹: 41, 47, 60, 89, 142, 158, 190, 197, 204, 223, 248, 270, 287, 308, 322, 351, 363, 383, 394, 416, 449, 477, 502, 512, 553, 560, 579, 609, 616, 638, 724, 752, 792, 814, 856, 878, 916, 923, 931, 959, 967, 975, 997, 1018, 1060, 1066, 1079, 1104, 1128, 1136, 1147, 1161, 1175, 1179, 1202, 1207, 1230, 1264, 1271, 1287, 1306, 1317, 1328, 1344, 1349, 1353, 1368, 1372, 1379, 1387, 1394, 1415, 1416, 1422, 1462, 1465, 1491, 1499, 1501, 1509, 1516, 1526, 3029, 3049, 3054, 3056, 3060, 3060, 3065, 3069, 3082, 3083, 3097, 3102, 3110, 3114, 3126, 3166, 3173
Zero-point energy: 178.7 kcal/mol
Entropy at 298.15 K (vibrations below 60 cm^-1 counted as 60): 537.9 J/(mol K)
Rotational constants (GHz): 0.692, 0.271, 0.235

CS(=O)(=O)[C@H]1CO[C@@]2(C(F)(F)F)CCCC[C@H]2C1, C11H17F3O3S:

Vibrational wavenumbers, cm⁻¹: 47, 52, 62, 96, 125, 152, 183, 191, 217, 224, 244, 276, 289, 308, 333, 354, 371, 383, 410, 415, 456, 462, 482, 519, 525, 565, 585, 609, 638, 660, 696, 751, 792, 813, 858, 880, 914, 923, 938, 957, 968, 978, 1007, 1024, 1032, 1060, 1081, 1112, 1120, 1135, 1146, 1161, 1167, 1179, 1201, 1208, 1230, 1268, 1275, 1280, 1304, 1313, 1320, 1338, 1347, 1357, 1368, 1372, 1378, 1387, 1394, 1403, 1411, 1416, 1454, 1462, 1489, 1499, 1502, 1507, 1515, 1527, 3030, 3038, 3051, 3054, 3055, 3058, 3065, 3072, 3076, 3085, 3097, 3102, 3111, 3120, 3130, 3169, 3182
Zero-point energy: 178.6 kcal/mol
Entropy at 298.15 K (vibrations below 60 cm^-1 counted as 60): 537.9 J/(mol K)
Rotational constants (GHz): 0.695, 0.267, 0.233

N#Cc1cn(CNc2c(NO)ccc(C(F)F)c2Br)cn1, C12H10BrF2N5O:

Vibrational wavenumbers, cm⁻¹: 21, 28, 43, 55, 69, 82, 88, 123, 148, 152, 174, 180, 195, 218, 276, 299, 315, 321, 338, 364, 390, 440, 462, 496, 514, 545, 552, 560, 586, 618, 639, 654, 685, 692, 724, 762, 779, 803, 806, 830, 850, 853, 923, 963, 980, 992, 1041, 1062, 1064, 1096, 1117, 1151, 1163, 1166, 1206, 1244, 1264, 1294, 1310, 1318, 1332, 1381, 1389, 1397, 1399, 1412, 1432, 1445, 1465, 1492, 1508, 1532, 1538, 1576, 1633, 1650, 2292, 3090, 3112, 3151, 3219, 3238, 3250, 3276, 3481, 3533, 3823
Zero-point energy: 138.9 kcal/mol
Entropy at 298.15 K (vibrations below 60 cm^-1 counted as 60): 601.6 J/(mol K)
Rotational constants (GHz): 0.313, 0.215, 0.155

[N-]=[N+]=CC1CCCC1, C6H10N2:

Vibrational wavenumbers, cm⁻¹: 38, 95, 146, 205, 322, 382, 444, 530, 572, 644, 726, 819, 831, 847, 902, 916, 964, 997, 1032, 1071, 1101, 1166, 1191, 1204, 1236, 1249, 1302, 1312, 1320, 1354, 1357, 1368, 1423, 1491, 1501, 1506, 1526, 2117, 3035, 3045, 3057, 3061, 3072, 3093, 3100, 3107, 3124, 3227
Zero-point energy: 97.4 kcal/mol
Entropy at 298.15 K (vibrations below 60 cm^-1 counted as 60): 365.7 J/(mol K)
Rotational constants (GHz): 3.598, 1.652, 1.464

C=C/C=C(/c1ccccc1)C1CC1, C13H14:

Vibrational wavenumbers, cm⁻¹: 47, 68, 82, 109, 140, 168, 244, 249, 306, 337, 390, 413, 453, 483, 616, 627, 650, 673, 708, 742, 774, 805, 827, 857, 891, 911, 925, 935, 949, 972, 989, 1003, 1008, 1017, 1028, 1052, 1061, 1083, 1103, 1124, 1132, 1172, 1200, 1205, 1208, 1226, 1280, 1305, 1318, 1336, 1355, 1413, 1455, 1473, 1483, 1514, 1531, 1618, 1634, 1648, 1678, 3136, 3142, 3145, 3147, 3151, 3178, 3183, 3186, 3192, 3198, 3208, 3228, 3241, 3242
Zero-point energy: 143.8 kcal/mol
Entropy at 298.15 K (vibrations below 60 cm^-1 counted as 60): 452.8 J/(mol K)
Rotational constants (GHz): 1.299, 0.529, 0.406